# Electron affinities of radicals, computed (isolated molecules, 298.15 K, ±0.5 kcal/mol)

radical          anion             electron affinity (kcal/mol)
CCCOC(=N)CC[NH]  CCCOC(=N)CC[NH-]  29.3
CCOC(=N)C[NH]    CCOC(=N)C[NH-]    28.4